# Computed reaction enthalpies from bond strengths (gas phase, 298.15 K, bond dissociation enthalpies in kJ/mol, ±3 kJ/mol)

C#CCC=CC(=O)COC(F)(F)F + chlorine, ClCl → O=C(C=CCl)COC(F)(F)F + chloromethylacetylene, C#CCCl; broken C-C in C#CCC=CC(=O)COC(F)(F)F 380.8, Cl-Cl in chlorine, ClCl 242.0; formed C-Cl in O=C(C=CCl)COC(F)(F)F 397.5, C-Cl in chloromethylacetylene, C#CCCl 291.3; ΔH 622.8 - 688.8 = -66.0 kJ/mol